Calculated reaction thermochemistry (gas phase, 298.15 K, machine-learned potential, ±0.7 kcal/mol):

{"reaction": "C=CCC(=O)C=CCCl + Cl ⇌ O=C(C=CCCl)CCCCl", "type": "addition of hydrogen chloride to the C=C bond", "heat_of_reaction_kcal_per_mol": -17.2}
{"reaction": "C=CCC(=O)C=CCCl + C ⇌ C=CCC(=O)C=CC + CCl", "type": "exchange of groups with methane", "heat_of_reaction_kcal_per_mol": 1.9}
{"reaction": "C=CCC(=O)C=CCCl + C ⇌ C=CCC=O + CC=CCCl", "type": "exchange of groups with methane", "heat_of_reaction_kcal_per_mol": 9.1}
{"reaction": "C=CCC(=O)C=CCCl + BrBr ⇌ C=CCC(=O)C(Br)C(Br)CCl", "type": "addition of bromine to the C=C bond", "heat_of_reaction_kcal_per_mol": -25.1}
{"reaction": "C=CCC(=O)C=CCF + BrBr ⇌ C=CCC(=O)C(Br)C(Br)CF", "type": "addition of bromine to the C=C bond", "heat_of_reaction_kcal_per_mol": -25.3}
{"reaction": "C=CCC(=O)C=CCF + NO ⇌ C=CCC(C=CCF)=NO + O", "type": "oxime formation", "heat_of_reaction_kcal_per_mol": -12.0}
{"reaction": "C=CCC(=O)C=CCF + CO ⇌ C=CCC(O)(C=CCF)OC", "type": "addition of methanol to the carbonyl group", "heat_of_reaction_kcal_per_mol": -8.7}
{"reaction": "C=CCC(=O)C=CCF + ClCl ⇌ C=CC(Cl)C(=O)C=CCF + Cl", "type": "chlorination of a saturated carbon", "heat_of_reaction_kcal_per_mol": -27.2}
{"reaction": "C=CCC(=O)C=CCN(C)C + C=CC=C ⇌ CN(C)CC=CC(=O)CC1CC=CCC1", "type": "Diels-Alder reaction with 1,3-butadiene", "heat_of_reaction_kcal_per_mol": -40.6}
{"reaction": "C=CCC(=O)C=CCN(C)C + O ⇌ C=CCC(=O)C(O)CCN(C)C", "type": "addition of water to the C=C bond", "heat_of_reaction_kcal_per_mol": -13.0}
{"reaction": "C=CCC(=O)C=CCN(C)C + O ⇌ C=CCC(O)(O)C=CCN(C)C", "type": "hydration of the carbonyl group", "heat_of_reaction_kcal_per_mol": -4.8}
{"reaction": "C=CCC(=O)C=CCN(C)C + [H][H] ⇌ C=CCC(O)C=CCN(C)C", "type": "hydrogenation of the C=O bond", "heat_of_reaction_kcal_per_mol": -13.0}
{"reaction": "C=CCC(=O)C=CCNC(C)=O + O ⇌ C=CCC(O)(O)C=CCNC(C)=O", "type": "hydration of the carbonyl group", "heat_of_reaction_kcal_per_mol": -5.0}
{"reaction": "C=CCC(=O)C=CCNC(C)=O + C#N ⇌ C=CCC(O)(C#N)C=CCNC(C)=O", "type": "addition of hydrogen cyanide to the carbonyl group", "heat_of_reaction_kcal_per_mol": -9.8}
{"reaction": "C=CCC(=O)C=CCNC(C)=O + CO ⇌ C=CCC(O)(C=CCNC(C)=O)OC", "type": "addition of methanol to the carbonyl group", "heat_of_reaction_kcal_per_mol": -8.7}
{"reaction": "C=CCC(=O)C=CCNC(C)=O + Cl ⇌ C=CCC(=O)CC(Cl)CNC(C)=O", "type": "addition of hydrogen chloride to the C=C bond", "heat_of_reaction_kcal_per_mol": -18.4}
{"reaction": "C=CCC(=O)C=CCOC + ClCl ⇌ C=CC(Cl)C(=O)C=CCOC + Cl", "type": "chlorination of a saturated carbon", "heat_of_reaction_kcal_per_mol": -26.9}
{"reaction": "C=CCC(=O)C=CCOC + BrBr ⇌ COCC=CC(=O)CC(Br)CBr", "type": "addition of bromine to the C=C bond", "heat_of_reaction_kcal_per_mol": -28.2}
{"reaction": "C=CCC(=O)C=CCOC + [H][H] ⇌ CCCC(=O)C=CCOC", "type": "hydrogenation of the C=C bond", "heat_of_reaction_kcal_per_mol": -31.0}
{"reaction": "C=CCC(=O)C=CCOC + Cl ⇌ COCC=CC(=O)CC(C)Cl", "type": "addition of hydrogen chloride to the C=C bond", "heat_of_reaction_kcal_per_mol": -18.4}
{"reaction": "C=CCC=CC(=O)CC(=O)OC + [H][H] ⇌ C=CCC=CC(O)CC(=O)OC", "type": "hydrogenation of the C=O bond", "heat_of_reaction_kcal_per_mol": -13.9}
{"reaction": "C=CCC=CC(=O)CC(=O)OC + ClCl ⇌ C=CCC=CC(=O)CC(=O)OCCl + Cl", "type": "chlorination of a saturated carbon", "heat_of_reaction_kcal_per_mol": -27.2}
{"reaction": "C=CCC=CC(=O)CC(=O)OC + C ⇌ C=CC(=O)CC(=O)OC + C=CCC", "type": "exchange of groups with methane", "heat_of_reaction_kcal_per_mol": 6.3}
{"reaction": "C=CCC=CC(=O)CC(=O)OC + BrBr ⇌ COC(=O)CC(=O)C=CCC(Br)CBr", "type": "addition of bromine to the C=C bond", "heat_of_reaction_kcal_per_mol": -29.1}